Computed deprotonation enthalpies (gas phase, 298.15 K, machine-learned potential, ±0.5 kcal/mol):

C=Cc1cccc(C(N)=O)c1Cl:

ion formed: atom | deprotonation enthalpy (kcal/mol)
C=Cc1cccc(C([NH-])=O)c1Cl: N | 353.0

O=CCOC(=O)C(O)C1CC1:

O=C[CH-]OC(=O)C(O)C1CC1: C | 351.0
O=CCOC(=O)[C-](O)C1CC1: C | 359.3
O=CCOC(=O)C([O-])C1CC1: O | 361.4

CC(C)(C)c1ccc(CN)o1:

CC(C)(C)c1ccc(C[NH-])o1: N | 392.1

CC(=O)Nc1cccc2c(Oc3nccs3)cccc12:

CC(=O)[N-]c1cccc2c(Oc3nccs3)cccc12: N | 338.1
[CH2-]C(=O)Nc1cccc2c(Oc3nccs3)cccc12: C | 360.8